**Geometry and vibrations of CC(C)[C@H]1CC[C@@H](CCc2nnno2)CCN[C@H]1Br, C13H23BrN4O (calculated, gas phase, Å, at the energy minimum)**

42
C13H23BrN4O
C 0.353 -0.649 -2.954
C -0.305 -1.725 -2.090
C 0.464 -3.031 -2.282
C -0.388 -1.269 -0.617
C -1.381 -0.112 -0.469
C -1.423 0.617 0.877
C -0.040 0.999 1.440
C -0.004 2.451 1.921
C -0.193 3.476 0.794
C 0.795 3.272 -0.293
N 0.565 2.876 -1.509
N 1.819 2.796 -2.078
N 2.722 3.113 -1.280
O 2.086 3.448 -0.047
C 0.391 0.079 2.582
C 0.594 -1.389 2.223
N -0.633 -2.044 1.744
C -0.630 -2.421 0.349
Br -2.372 -3.281 0.003
H 1.386 -0.487 -2.635
H 0.378 -0.970 -3.995
H -0.159 0.309 -2.915
H -1.329 -1.881 -2.443
H -0.043 -3.886 -1.838
H 1.466 -2.958 -1.851
H 0.580 -3.236 -3.346
H 0.617 -0.907 -0.365
H -2.380 -0.486 -0.704
H -1.134 0.626 -1.232
H -1.948 0.014 1.614
H -2.022 1.518 0.728
H 0.706 0.909 0.640
H 0.951 2.648 2.413
H -0.787 2.614 2.664
H -0.080 4.486 1.186
H -1.180 3.398 0.344
H -0.358 0.138 3.376
H 1.333 0.447 3.001
H 1.406 -1.488 1.496
H 0.927 -1.912 3.120
H -0.819 -2.871 2.290
H 0.069 -3.230 0.137

Harmonic vibrations (cm^-1): 23, 30, 48, 54, 61, 74, 100, 136, 168, 190, 202, 211, 224, 252, 279, 286, 312, 325, 336, 359, 362, 394, 419, 434, 469, 493, 521, 528, 573, 664, 671, 678, 693, 736, 743, 798, 808, 864, 870, 879, 915, 930, 943, 960, 968, 975, 982, 1009, 1025, 1043, 1044, 1060, 1084, 1098, 1108, 1124, 1139, 1147, 1166, 1175, 1195, 1204, 1214, 1223, 1253, 1270, 1290, 1303, 1310, 1333, 1337, 1349, 1356, 1363, 1374, 1380, 1390, 1399, 1402, 1407, 1412, 1420, 1421, 1430, 1438, 1475, 1481, 1486, 1489, 1493, 1494, 1507, 1509, 1511, 1512, 1530, 1592, 2989, 2999, 3011, 3012, 3022, 3026, 3034, 3035, 3036, 3049, 3058, 3059, 3072, 3073, 3083, 3094, 3096, 3102, 3116, 3119, 3135, 3135, 3557
Zero-point energy: 228.2 kcal/mol
Entropy at 298.15 K (vibrations below 60 cm^-1 counted as 60): 598.2 J/(mol K)
Rotational constants (GHz): 0.503, 0.176, 0.150